Calculated tautomeric equilibria (isolated molecules, 298.15 K, ±0.4 kcal/mol)

| tautomer A | tautomer B | ΔH (A to B) (kcal/mol) | ΔG (A to B) (kcal/mol) |
| --- | --- | --- | --- |
| OC(O)=C1C=CN=N1 | O=C(O)c1cc[nH]n1 | -31.0 | -31.1 |
| O=C(O)c1ccn[nH]1 | O=C(O)c1cc[nH]n1 | 1.2 | 1.3 |
| O=C(O)C1C=CN=N1 | O=C(O)c1cc[nH]n1 | -31.5 | -31.2 |